## Isomers (computed, isolated molecules, 298.15 K)

### C6H15BO (±1.5 kJ/mol)

{"isomer": "CC(C)(C)BCCO", "delta_h_relative_to_the_lowest_isomer_listed_kj_per_mol": 147}
{"isomer": "CC(C)CBCCO", "delta_h_relative_to_the_lowest_isomer_listed_kj_per_mol": 139}
{"isomer": "COBCC(C)(C)C", "delta_h_relative_to_the_lowest_isomer_listed_kj_per_mol": 0}

### C7H10O3 (±0.8 kJ/mol)

{"isomer": "CO/C=C\\[C@H](C=O)[C@H]1CO1", "delta_h_relative_to_the_lowest_isomer_listed_kj_per_mol": 3}
{"isomer": "CO/C=C\\[C@H](C=O)[C@@H]1CO1", "delta_h_relative_to_the_lowest_isomer_listed_kj_per_mol": 3}
{"isomer": "CO/C=C/[C@H](C=O)[C@@H]1CO1", "delta_h_relative_to_the_lowest_isomer_listed_kj_per_mol": 2}
{"isomer": "CO/C=C/[C@H](C=O)[C@H]1CO1", "delta_h_relative_to_the_lowest_isomer_listed_kj_per_mol": 0}

### C8H8F2O (±2 kJ/mol)

{"isomer": "C#CC[C@H](C=O)/C=C/C(F)F", "delta_h_relative_to_the_lowest_isomer_listed_kj_per_mol": 29}
{"isomer": "CC#C/C=C\\[C@H](C=O)C(F)F", "delta_h_relative_to_the_lowest_isomer_listed_kj_per_mol": 0}

### C17H21N3O (±1.3 kJ/mol)

{"isomer": "C(=N/c1nccc2cocc12)/[C@H]1CCC[C@@H]2NCC[C@H]2C1", "delta_h_relative_to_the_lowest_isomer_listed_kj_per_mol": 15}
{"isomer": "C(=N/c1nccc2cocc12)/[C@H]1CCC[C@H]2NCC[C@@H]2C1", "delta_h_relative_to_the_lowest_isomer_listed_kj_per_mol": 14}
{"isomer": "C(=N/c1nccc2cocc12)/[C@H]1CCC[C@H]2NCC[C@H]2C1", "delta_h_relative_to_the_lowest_isomer_listed_kj_per_mol": 8}
{"isomer": "C(=N\\c1nccc2cocc12)/[C@H]1CCC[C@H]2NCC[C@H]2C1", "delta_h_relative_to_the_lowest_isomer_listed_kj_per_mol": 0}

### C5H8N2O3 (±1.9 kJ/mol)

{"isomer": "C=C[C@H](O/C=C\\N)[N+](=O)[O-]", "delta_h_relative_to_the_lowest_isomer_listed_kj_per_mol": 390}
{"isomer": "CC(=O)NC/C(C=O)=N\\O", "delta_h_relative_to_the_lowest_isomer_listed_kj_per_mol": 111}
{"isomer": "COC(=O)[C@H]1N[C@@H]1C(N)=O", "delta_h_relative_to_the_lowest_isomer_listed_kj_per_mol": 0}

### C6H8O4 (±0.8 kJ/mol)

{"isomer": "O=C(O)C/C=C\\CC(=O)O", "delta_h_relative_to_the_lowest_isomer_listed_kj_per_mol": 4}
{"isomer": "O=C(O)C/C=C/CC(=O)O", "delta_h_relative_to_the_lowest_isomer_listed_kj_per_mol": 0}